Distorted molecules: calculated positions (Å), displacements from the relaxed shape (Å), forces (kcal/mol/Å, ±0.2) and work on the way back, half of force times distance (kcal/mol); atoms in the order of the SMILES, hydrogens last

FC(F)[C@H](Cl)CCc1cccs1

F1: at (0.081, 2.340, 3.123); moved by (0.112, -0.011, 0.100); force (-59.2, 2.0, -58.9); work (6.3)
C2: at (-0.634, 2.311, 1.674); moved by (-0.074, 0.012, -0.105); force (193.2, -64.0, 104.5); work (13.0)
F3: at (0.215, 3.113, 1.072); moved by (0.012, 0.018, 0.088); force (26.8, 10.4, -36.5); work (1.4)
C4: at (-0.449, 0.893, 1.262); moved by (0.067, 0.005, 0.034); force (-30.1, -40.0, -4.9); work (1.2)
Cl5: at (-1.744, -0.204, 2.243); moved by (-0.018, -0.127, 0.119); force (33.8, 34.2, -29.3); work (4.2)
C6: at (0.986, 0.241, 1.283); moved by (0.124, -0.023, -0.030); force (-55.9, 16.8, 91.8); work (5.0)
C7: at (0.945, -1.210, 0.530); moved by (0.015, -0.091, -0.130); force (-83.5, 75.1, 249.5); work (20.3)
C8: at (0.551, -1.096, -0.687); moved by (0.046, 0.015, 0.087); force (-24.9, 44.1, -243.4); work (10.8)
C9: at (-0.563, -1.389, -1.356); moved by (0.116, 0.156, -0.053); force (-81.7, -86.8, 170.2); work (16.0)
C10: at (-0.765, -1.329, -2.642); moved by (0.016, -0.005, 0.064); force (-106.9, -5.0, -173.9); work (6.4)
C11: at (0.241, -0.758, -3.248); moved by (-0.088, -0.039, -0.031); force (114.5, 45.6, 20.7); work (6.2)
S12: at (1.611, -0.381, -1.890); moved by (0.113, 0.038, 0.111); force (-39.2, -11.5, -48.2); work (5.1)
H13: at (-1.451, 2.814, 1.609); moved by (0.116, 0.106, -0.207); force (-138.5, 47.9, 18.6); work (7.4)
H14: at (-0.801, 0.962, 0.226); moved by (0.062, 0.038, 0.029); force (-6.1, -19.4, -0.9); work (0.6)
H15: at (1.240, 0.309, 2.572); moved by (0.077, 0.113, 0.214); force (-5.5, -16.3, -95.1); work (11.3)
H16: at (1.461, 1.047, 0.772); moved by (-0.093, 0.104, -0.038); force (34.3, 2.2, -11.4); work (1.3)
H17: at (1.835, -1.523, 0.671); moved by (-0.115, -0.029, -0.081); force (140.6, -61.1, 19.2); work (8.0)
H18: at (0.235, -1.717, 1.228); moved by (-0.049, 0.092, 0.026); force (12.1, -5.3, -19.0); work (0.8)
H19: at (-1.318, -1.967, -0.799); moved by (0.132, 0.038, -0.098); force (3.1, 10.9, 5.4); work (-0.1)
H20: at (-1.861, -1.646, -3.385); moved by (-0.226, -0.042, -0.081); force (82.2, 20.3, 65.9); work (12.4)
H21: at (0.629, -0.423, -4.170); moved by (0.102, 0.019, 0.069); force (-9.3, -0.2, -24.1); work (1.3)

Sum of the work: 138.8 kcal/mol. Energy above the relaxed shape: 150.0 kcal/mol

COP(=O)(OC)OCCF

C1: at (1.918, -0.199, 1.439); moved by (-0.002, -0.022, 0.003); force (-21.9, -3.8, -8.5); work (-0.1)
O2: at (1.629, -0.466, 0.021); moved by (-0.066, -0.090, -0.011); force (41.5, -1.2, 43.2); work (1.6)
P3: at (0.547, 0.347, -0.665); moved by (0.036, 0.004, 0.031); force (-79.6, -49.2, -19.9); work (1.8)
O4: at (0.373, -0.045, -2.045); moved by (0.004, 0.001, 0.044); force (-2.2, -2.4, -17.9); work (0.4)
O5: at (0.821, 1.812, -0.406); moved by (0.029, -0.043, -0.029); force (9.4, 46.2, 19.3); work (1.1)
C6: at (-0.064, 2.796, -0.943); moved by (0.026, -0.044, -0.012); force (13.9, 11.8, -15.9); work (0.0)
O7: at (-0.822, 0.072, 0.214); moved by (-0.034, -0.002, 0.035); force (47.6, 30.0, 3.2); work (0.8)
C8: at (-1.629, -1.030, -0.106); moved by (0.002, 0.003, 0.051); force (25.9, 25.5, -98.2); work (2.4)
C9: at (-1.029, -2.313, 0.224); moved by (-0.039, 0.040, 0.054); force (38.1, -53.3, -107.7); work (4.7)
F10: at (-0.808, -2.431, 1.483); moved by (-0.052, 0.009, -0.052); force (22.1, -0.7, 112.8); work (3.5)
H11: at (2.763, -0.828, 1.663); moved by (0.004, -0.017, -0.037); force (2.2, -0.8, 5.0); work (0.1)
H12: at (1.009, -0.485, 2.011); moved by (-0.029, -0.014, 0.011); force (17.4, 3.2, -4.9); work (0.3)
H13: at (2.141, 0.863, 1.592); moved by (-0.024, -0.002, -0.036); force (0.4, -8.4, -3.0); work (-0.1)
H14: at (-1.036, 2.747, -0.521); moved by (0.045, 0.006, -0.030); force (-17.8, -9.1, 9.5); work (0.6)
H15: at (-0.106, 2.758, -2.026); moved by (0.040, 0.034, -0.015); force (-1.2, -11.4, -2.3); work (0.2)
H16: at (0.353, 3.752, -0.715); moved by (0.022, -0.054, -0.034); force (8.7, 11.7, 9.5); work (0.4)
H17: at (-1.841, -0.909, -1.222); moved by (0.024, 0.097, 0.000); force (7.1, -19.8, 26.9); work (0.9)
H18: at (-2.519, -0.848, 0.334); moved by (0.018, 0.050, -0.093); force (-65.3, 6.3, 43.3); work (2.4)
H19: at (-1.651, -3.188, -0.040); moved by (0.008, -0.021, 0.072); force (-2.5, 14.4, -12.3); work (0.6)
H20: at (-0.004, -2.470, -0.339); moved by (0.031, 0.001, 0.002); force (-43.9, 10.8, 18.2); work (0.7)

Sum of the work: 22.4 kcal/mol. Energy above the relaxed shape: 22.1 kcal/mol

C=C/C=C(/CC#N)C(C)=O

C1: at (-1.045, -2.608, -0.750); moved by (0.113, 0.068, -0.004); force (-46.2, -107.6, 18.7); work (6.3)
C2: at (-0.248, -1.709, -0.252); moved by (0.032, 0.016, 0.147); force (-326.8, 138.9, -56.9); work (8.3)
C3: at (-0.751, -0.324, -0.259); moved by (-0.038, 0.024, -0.017); force (34.5, 82.2, 50.7); work (0.1)
C4: at (-0.128, 0.916, 0.157); moved by (-0.091, 0.153, 0.035); force (100.3, -282.9, -58.1); work (27.2)
C5: at (-0.715, 2.104, 0.208); moved by (0.020, -0.002, -0.001); force (-112.4, 110.1, 76.1); work (1.3)
C6: at (-2.165, 2.144, -0.108); moved by (-0.011, 0.090, 0.019); force (-41.0, -35.6, -4.2); work (1.4)
N7: at (-3.271, 1.912, -0.436); moved by (0.005, -0.078, -0.037); force (41.8, 18.6, 13.7); work (0.9)
C8: at (1.468, 0.885, 0.416); moved by (0.063, -0.003, -0.071); force (-92.3, -70.5, 8.1); work (3.1)
C9: at (2.385, -0.331, 0.488); moved by (0.045, -0.039, -0.013); force (-31.9, 7.6, -86.7); work (0.3)
O10: at (1.853, 1.912, 0.787); moved by (0.028, -0.080, 0.002); force (58.9, 112.3, 28.4); work (3.6)
H11: at (-0.820, -3.778, -0.719); moved by (0.034, -0.073, 0.144); force (-5.1, 65.0, -10.2); work (3.2)
H12: at (-2.092, -2.349, -0.771); moved by (0.108, 0.089, 0.145); force (-5.4, -4.7, -15.8); work (1.6)
H13: at (0.575, -1.904, -0.178); moved by (-0.174, 0.096, 0.059); force (369.5, -77.5, 47.9); work (34.5)
H14: at (-1.800, -0.134, -0.411); moved by (-0.033, 0.077, 0.048); force (-9.0, -17.3, -7.6); work (0.7)
H15: at (-0.560, 2.480, 1.256); moved by (0.067, -0.033, 0.041); force (-3.6, 10.3, -23.5); work (0.8)
H16: at (-0.388, 2.759, -0.482); moved by (-0.145, -0.061, -0.032); force (48.4, 61.4, -44.5); work (4.7)
H17: at (1.990, -1.091, 1.107); moved by (0.005, -0.028, -0.077); force (-6.8, -16.8, 14.8); work (0.4)
H18: at (3.340, 0.027, 0.791); moved by (0.027, -0.035, -0.035); force (14.9, 2.0, 2.9); work (-0.1)
H19: at (2.373, -0.701, -0.621); moved by (-0.052, 0.028, -0.129); force (12.2, 4.6, 46.2); work (3.2)

Sum of the work: 101.4 kcal/mol. Energy above the relaxed shape: 91.1 kcal/mol

COc1ccc(/C=N/N)cc1

C1: at (-1.684, 3.512, -0.889); moved by (0.003, 0.005, -0.002); force (-14.8, -15.8, -1.5); work (0.1)
O2: at (-0.491, 2.855, -1.276); moved by (0.021, 0.033, 0.000); force (5.7, -2.1, -3.5); work (0.0)
C3: at (-0.251, 1.635, -0.735); moved by (0.044, 0.028, -0.025); force (-82.6, -4.7, 50.1); work (2.5)
C4: at (-1.156, 1.034, 0.201); moved by (-0.007, 0.037, 0.000); force (81.9, -51.8, -21.7); work (1.2)
C5: at (-0.789, -0.277, 0.726); moved by (0.026, -0.019, 0.015); force (-68.9, 80.6, -9.6); work (1.7)
C6: at (0.307, -0.906, 0.327); moved by (-0.043, 0.004, -0.005); force (79.1, -31.3, -18.2); work (1.7)
C7: at (0.649, -2.205, 0.911); moved by (-0.009, 0.019, 0.018); force (27.3, -19.8, -9.4); work (0.4)
N8: at (1.744, -2.854, 0.617); moved by (0.010, -0.005, 0.015); force (-32.3, 37.9, -5.9); work (0.3)
N9: at (1.931, -4.029, 1.258); moved by (-0.012, 0.024, 0.010); force (30.3, -29.2, -4.8); work (0.6)
C10: at (1.202, -0.274, -0.585); moved by (0.001, 0.006, 0.004); force (-22.4, -3.5, 5.2); work (0.0)
C11: at (0.857, 0.946, -1.112); moved by (-0.026, -0.013, -0.009); force (45.0, 3.7, -16.8); work (0.5)
H12: at (-1.705, 3.724, 0.185); moved by (-0.016, 0.014, 0.000); force (2.2, -0.8, -2.5); work (0.0)
H13: at (-2.600, 2.914, -1.148); moved by (-0.020, -0.024, 0.002); force (19.9, 10.6, 3.3); work (0.3)
H14: at (-1.679, 4.429, -1.451); moved by (0.002, -0.015, -0.017); force (-3.0, 7.3, -2.1); work (0.0)
H15: at (-2.044, 1.454, 0.499); moved by (0.017, -0.021, -0.021); force (-40.1, 23.4, 14.1); work (0.7)
H16: at (-1.472, -0.729, 1.417); moved by (0.011, 0.001, -0.005); force (-4.5, -5.0, 7.1); work (0.0)
H17: at (-0.055, -2.643, 1.618); moved by (0.018, 0.011, 0.033); force (-3.3, 0.1, 1.7); work (0.0)
H18: at (2.545, -4.648, 0.710); moved by (0.011, -0.016, 0.035); force (-10.1, 16.5, 10.2); work (0.0)
H19: at (1.093, -4.527, 1.474); moved by (0.009, 0.011, -0.006); force (-16.3, -5.1, 6.1); work (0.1)
H20: at (2.111, -0.759, -0.885); moved by (0.001, 0.022, 0.004); force (3.2, -4.0, 0.3); work (0.0)
H21: at (1.506, 1.486, -1.791); moved by (-0.023, 0.034, 0.023); force (3.7, -7.0, -2.2); work (0.2)

Sum of the work: 10.6 kcal/mol. Energy above the relaxed shape: 10.6 kcal/mol